Computed reaction thermochemistry (isolated molecules, 298.15 K, from a machine-learned potential, ±4 kJ/mol)

reaction	reaction enthalpy (kJ/mol)	Gibbs energy of reaction (kJ/mol)
Cc1ccc(CC(=O)C(=O)CCl)cc1 + methanol, CO ⇌ COC(O)(CCl)C(=O)Cc1ccc(C)cc1	-64	-6
Cc1ccc(CC(=O)C(=O)CCl)cc1 + nitric acid, O[N+](=O)[O-] ⇌ Cc1ccc(CC(=O)C(=O)CCl)cc1[N+](=O)[O-] + water, O	-118	-107
Cc1ccc(CC(=O)C(=O)CCl)cc1 + water, O ⇌ Cc1ccc(CC(=O)C(=O)CO)cc1 + hydrogen chloride, Cl	7	9
Cc1ccc(CC(=O)C(=O)CCl)cc1 + chlorine, ClCl ⇌ Cc1ccc(CC(=O)C(=O)CCl)c(Cl)c1 + hydrogen chloride, Cl	-123	-120